**Electron affinities of radicals, computed (gas phase, 298.15 K, from a machine-learned potential, ±0.5 kcal/mol)**

{"radical": "COC(=O)CC=CC(=O)[CH]N", "anion": "COC(=O)CC=CC(=O)[CH-]N", "electron_affinity_kcal_per_mol": 33.2}
{"radical": "COC(=O)CC=CC(=O)C[NH]", "anion": "COC(=O)CC=CC(=O)C[NH-]", "electron_affinity_kcal_per_mol": 35.8}
{"radical": "CCN(C)C(=O)[CH]C(C)(C)C", "anion": "CCN(C)C(=O)[CH-]C(C)(C)C", "electron_affinity_kcal_per_mol": 37.0}
{"radical": "O=S(=O)([CH]S)NCC(F)(F)F", "anion": "O=S(=O)([CH-]S)NCC(F)(F)F", "electron_affinity_kcal_per_mol": 55.8}
{"radical": "COC(=O)[CH]C=CC(=O)CN", "anion": "COC(=O)[CH-]C=CC(=O)CN", "electron_affinity_kcal_per_mol": 60.6}
{"radical": "O=S(=O)(C[S])NCC(F)(F)F", "anion": "O=S(=O)(C[S-])NCC(F)(F)F", "electron_affinity_kcal_per_mol": 73.1}
{"radical": "O=S(=O)(CS)[N]CC(F)(F)F", "anion": "O=S(=O)(CS)[N-]CC(F)(F)F", "electron_affinity_kcal_per_mol": 85.0}